Calculated vibrations (gas phase, harmonic)

**C1CC(O[C@H]2C[C@@H]3CCCN[C@@H]3N2)C1, C11H20N2O**

Frequencies (harmonic, cm-1): 26, 42, 73, 110, 158, 173, 239, 261, 266, 346, 376, 379, 430, 475, 485, 535, 597, 619, 663, 673, 770, 793, 797, 842, 852, 886, 888, 899, 920, 928, 929, 947, 967, 983, 993, 1023, 1056, 1071, 1081, 1087, 1103, 1136, 1153, 1161, 1165, 1185, 1191, 1206, 1215, 1247, 1250, 1254, 1259, 1272, 1274, 1295, 1303, 1316, 1338, 1361, 1366, 1374, 1378, 1389, 1400, 1415, 1425, 1456, 1476, 1481, 1488, 1491, 1495, 1502, 1514, 1518, 2934, 2968, 2982, 3006, 3022, 3045, 3060, 3069, 3070, 3071, 3076, 3080, 3085, 3094, 3123, 3132, 3137, 3142, 3508, 3564
Zero-point energy: 811 kJ/mol
Entropy at 298.15 K (vibrations below 60 cm^-1 counted as 60): 464.7 J/(mol K)
Rotational constants (GHz): 2.070, 0.329, 0.308

**C1C[C@H](O[C@H]2CC[C@@H]3CNC[C@@H]3CCN2)CN1, C13H25N3O**

Frequencies (harmonic, cm-1): 35, 42, 59, 66, 77, 120, 167, 188, 206, 229, 251, 265, 293, 308, 348, 378, 419, 460, 494, 508, 546, 579, 590, 627, 641, 652, 686, 747, 796, 816, 836, 841, 886, 896, 902, 933, 948, 954, 989, 996, 998, 1002, 1011, 1027, 1038, 1062, 1080, 1084, 1097, 1102, 1112, 1125, 1131, 1147, 1148, 1176, 1202, 1205, 1218, 1224, 1229, 1239, 1243, 1254, 1270, 1285, 1297, 1306, 1323, 1324, 1329, 1338, 1341, 1358, 1360, 1366, 1383, 1388, 1400, 1407, 1418, 1421, 1429, 1444, 1445, 1478, 1486, 1490, 1496, 1509, 1512, 1519, 1524, 1529, 1534, 2966, 2968, 2978, 2999, 3001, 3005, 3014, 3018, 3024, 3041, 3044, 3053, 3060, 3065, 3070, 3072, 3082, 3087, 3101, 3106, 3107, 3135, 3543, 3571, 3582
Zero-point energy: 1013 kJ/mol
Entropy at 298.15 K (vibrations below 60 cm^-1 counted as 60): 531.8 J/(mol K)
Rotational constants (GHz): 1.331, 0.206, 0.192

**C1CC(OC[C@H]2CC[C@H]3CCC[C@H]32)C1, C13H22O**

Frequencies (harmonic, cm-1): 35, 40, 67, 99, 111, 161, 201, 236, 248, 282, 315, 377, 434, 491, 512, 539, 560, 583, 647, 684, 770, 775, 792, 820, 871, 910, 912, 914, 931, 934, 943, 952, 959, 970, 988, 1009, 1028, 1034, 1053, 1070, 1083, 1092, 1113, 1152, 1165, 1173, 1194, 1196, 1202, 1218, 1226, 1238, 1250, 1253, 1263, 1266, 1274, 1280, 1300, 1306, 1311, 1316, 1331, 1340, 1346, 1355, 1360, 1372, 1382, 1394, 1445, 1478, 1490, 1491, 1493, 1497, 1505, 1514, 1517, 1525, 2977, 2990, 3010, 3021, 3022, 3027, 3034, 3037, 3040, 3062, 3062, 3072, 3076, 3080, 3087, 3093, 3096, 3097, 3106, 3123, 3131, 3143
Zero-point energy: 869 kJ/mol
Entropy at 298.15 K (vibrations below 60 cm^-1 counted as 60): 476.7 J/(mol K)
Rotational constants (GHz): 1.442, 0.354, 0.311